## Electron affinities of radicals (computed, isolated molecules, 298.15 K, machine-learned potential, ±0.02 eV)

{"radical": "CC(C[CH]C#N)OC(=O)CS", "anion": "CC(C[CH-]C#N)OC(=O)CS", "electron_affinity_ev": 1.881}
{"radical": "CC(CCC#N)OC(=O)[CH]S", "anion": "CC(CCC#N)OC(=O)[CH-]S", "electron_affinity_ev": 1.998}
{"radical": "CC(CCC#N)OC(=O)C[S]", "anion": "CC(CCC#N)OC(=O)C[S-]", "electron_affinity_ev": 2.803}